# Calculated enthalpies of homolysis (isolated molecules, 298.15 K, machine-learned potential, ±0.03 eV)

## Nc1ccc(C(C=O)C=C[N+](=O)[O-])cc1

| bond | radicals formed | enthalpy of homolysis (eV) |
| --- | --- | --- |
| C-N | [NH2] + O=CC(C=C[N+](=O)[O-])c1cc[c]cc1 | 4.570 |
| C-C | Nc1cc[c]cc1 + O=C[CH]C=C[N+](=O)[O-] | 3.695 |
| C-C | Nc1ccc([CH]C=C[N+](=O)[O-])cc1 + [CH]=O | 2.602 |
| C-C | Nc1ccc([CH]C=O)cc1 + [CH]=C[N+](=O)[O-] | 3.608 |
| N-H | [NH]c1ccc(C(C=O)C=C[N+](=O)[O-])cc1 + [H] | 4.016 |
| C-H | Nc1[c]cc(C(C=O)C=C[N+](=O)[O-])cc1 + [H] | 4.927 |
| C-H | Nc1c[c]c(C(C=O)C=C[N+](=O)[O-])cc1 + [H] | 4.893 |
| C-H | Nc1ccc([C](C=O)C=C[N+](=O)[O-])cc1 + [H] | 3.219 |
| C-H | Nc1ccc(C([C]=O)C=C[N+](=O)[O-])cc1 + [H] | 3.926 |
| C-H | Nc1ccc(C([C]=C[N+](=O)[O-])C=O)cc1 + [H] | 4.795 |
| C-H | Nc1ccc(C(C=O)C=[C][N+](=O)[O-])cc1 + [H] | 5.055 |
| C-N | [CH]=CC(C=O)c1ccc(N)cc1 + O=[N+][O-] | 3.134 |

## FC(F)(F)C1CCCC1c1ccccc1

| bond | radicals formed | enthalpy of homolysis (eV) |
| --- | --- | --- |
| C-F | [F] + F[C](F)C1CCCC1c1ccccc1 | 5.545 |
| C-C | F[C](F)F + [CH]1CCCC1c1ccccc1 | 4.275 |
| C-C | FC(F)(F)C1[CH]CCC1 + [c]1ccccc1 | 4.338 |
| C-H | FC(F)(F)[C]1CCCC1c1ccccc1 + [H] | 4.268 |
| C-H | FC(F)(F)C1[CH]CCC1c1ccccc1 + [H] | 4.239 |
| C-H | FC(F)(F)C1C[CH]CC1c1ccccc1 + [H] | 4.244 |
| C-H | FC(F)(F)C1CC[CH]C1c1ccccc1 + [H] | 4.220 |
| C-H | FC(F)(F)C1CCC[C]1c1ccccc1 + [H] | 3.724 |
| C-H | FC(F)(F)C1CCCC1c1[c]cccc1 + [H] | 4.850 |
| C-H | FC(F)(F)C1CCCC1c1c[c]ccc1 + [H] | 4.885 |
| C-H | FC(F)(F)C1CCCC1c1cc[c]cc1 + [H] | 4.901 |